Relaxed molecules, calculated positions (Å). Atoms in the order of the SMILES, hydrogens last

C1CCCCC1 (cyclohexane)

18
C1CCCCC1
C -0.022 1.053 -1.027
C -0.032 -0.424 -1.409
C -0.674 -1.269 -0.313
C 0.021 -1.053 1.027
C 0.033 0.424 1.408
C 0.674 1.270 0.312
H -1.054 1.410 -0.955
H 0.463 1.643 -1.806
H 0.998 -0.760 -1.561
H -0.556 -0.568 -2.355
H -0.651 -2.326 -0.585
H -1.728 -0.990 -0.218
H -0.464 -1.643 1.806
H 1.054 -1.411 0.955
H -0.998 0.761 1.562
H 0.557 0.568 2.354
H 0.653 2.325 0.586
H 1.728 0.989 0.216

Bonds of each atom but hydrogen, with their lengths:
C1: C2 1.526, C6 1.525, H7 1.094, H8 1.091
C2: C1 1.526, C3 1.526, H9 1.094, H10 1.091
C3: C2 1.526, C4 1.525, H11 1.092, H12 1.094
C4: C3 1.525, C5 1.525, H13 1.091, H14 1.096
C5: C4 1.525, C6 1.526, H15 1.096, H16 1.091
C6: C1 1.525, C5 1.526, H17 1.090, H18 1.095

COC(=O)C/C(Cl)=N\O

15
COC(=O)C/C(Cl)=N\O
C -1.318 -2.338 -0.959
O -1.032 -0.935 -1.036
C -0.056 -0.525 -0.214
O 0.554 -1.247 0.527
C 0.143 0.968 -0.347
C 1.389 1.418 0.336
Cl 2.870 1.095 -0.477
N 1.489 2.018 1.452
O 0.227 2.219 2.027
H -1.625 -2.604 0.048
H -2.122 -2.508 -1.664
H -0.438 -2.915 -1.230
H -0.717 1.464 0.097
H 0.180 1.226 -1.404
H 0.453 2.665 2.846

Bonds of each atom but hydrogen, with their lengths:
C1: O2 1.434, H10 1.086, H11 1.083, H12 1.087
O2: C1 1.434, C3 1.340
C3: O2 1.340, O4 1.201, C5 1.512
O4: C3 1.201
C5: C3 1.512, C6 1.490, H13 1.088, H14 1.089
C6: C5 1.490, Cl7 1.720, N8 1.271
Cl7: C6 1.720
N8: C6 1.271, O9 1.401
O9: N8 1.401, H15 0.960

C[Si](C)(C)CO[P@](=O)(O)OP(=O)(O)O

28
C[Si](C)(C)CO[P@](=O)(O)OP(=O)(O)O
C -1.712 1.029 -2.614
Si -0.716 1.790 -1.239
C -1.599 3.247 -0.481
C 0.988 2.257 -1.826
C -0.527 0.496 0.130
O 0.214 -0.633 -0.429
P 0.358 -1.966 0.339
O 1.158 -2.982 -0.337
O -1.099 -2.354 0.759
O 1.064 -1.568 1.739
P 1.385 -2.818 2.700
O 0.164 -3.570 2.959
O 2.034 -2.192 3.973
O 2.575 -3.544 1.990
H -1.801 1.714 -3.458
H -1.236 0.115 -2.973
H -2.719 0.775 -2.281
H -2.575 2.963 -0.088
H -1.021 3.684 0.335
H -1.759 4.027 -1.227
H 1.579 2.695 -1.021
H 0.936 2.986 -2.637
H 1.519 1.380 -2.196
H -1.492 0.135 0.490
H 0.032 0.876 0.987
H -1.073 -2.968 1.518
H 2.950 -1.926 3.851
H 2.366 -3.650 1.039

Bonds of each atom but hydrogen, with their lengths:
C1: Si2 1.861, H15 1.091, H16 1.091, H17 1.091
Si2: C1 1.861, C3 1.865, C4 1.862, C5 1.893
C3: Si2 1.865, H18 1.090, H19 1.091, H20 1.091
C4: Si2 1.862, H21 1.090, H22 1.092, H23 1.090
C5: Si2 1.893, O6 1.462, H24 1.091, H25 1.091
O6: C5 1.462, P7 1.545
P7: O6 1.545, O8 1.459, O9 1.565, O10 1.618
O8: P7 1.459
O9: P7 1.565, H26 0.977
O10: P7 1.618, P11 1.609
P11: O10 1.609, O12 1.457, O13 1.560, O14 1.564
O12: P11 1.457
O13: P11 1.560, H27 0.962
O14: P11 1.564, H28 0.979

CC(C)(C)[C@H](C=O)/C=C\CCl

26
CC(C)(C)[C@H](C=O)/C=C\CCl
C -1.273 0.957 0.633
C -0.907 -0.473 0.250
C -2.049 -1.071 -0.574
C -0.704 -1.306 1.513
C 0.400 -0.441 -0.611
C 0.643 -1.809 -1.215
O 1.350 -2.655 -0.722
C 1.604 0.000 0.165
C 2.186 1.202 0.137
C 1.753 2.368 -0.681
Cl 1.283 3.742 0.382
H -1.468 1.564 -0.254
H -2.178 0.957 1.242
H -0.479 1.435 1.205
H -2.985 -0.982 -0.023
H -2.169 -0.546 -1.524
H -1.893 -2.130 -0.785
H 0.037 -0.851 2.171
H -1.643 -1.372 2.064
H -0.374 -2.319 1.279
H 0.198 0.235 -1.446
H 0.106 -2.018 -2.157
H 2.046 -0.763 0.794
H 3.057 1.371 0.758
H 0.893 2.157 -1.305
H 2.565 2.745 -1.297

Bonds of each atom but hydrogen, with their lengths:
C1: C2 1.525, H12 1.092, H13 1.091, H14 1.089
C2: C1 1.525, C3 1.530, C4 1.527, C5 1.565
C3: C2 1.530, H15 1.090, H16 1.092, H17 1.091
C4: C2 1.527, H18 1.090, H19 1.091, H20 1.091
C5: C2 1.565, C6 1.515, C8 1.499, H21 1.093
C6: C5 1.515, O7 1.208, H22 1.104
O7: C6 1.208
C8: C5 1.499, C9 1.336, H23 1.083
C9: C8 1.336, C10 1.489, H24 1.083
C10: C9 1.489, Cl11 1.800, H25 1.083, H26 1.087
Cl11: C10 1.800

C=C/C=C\C(=O)C#N

13
C=C/C=C\C(=O)C#N
C -0.397 -0.704 -2.574
C -0.302 -0.089 -1.387
C 0.203 -0.797 -0.229
C 0.353 -0.327 1.028
C 0.022 1.033 1.463
O -0.428 1.932 0.787
C 0.286 1.281 2.901
N 0.491 1.468 4.025
H -0.772 -0.189 -3.445
H -0.100 -1.738 -2.692
H -0.599 0.942 -1.269
H 0.493 -1.828 -0.402
H 0.748 -0.979 1.794

Bonds of each atom but hydrogen, with their lengths:
C1: C2 1.340, H9 1.079, H10 1.082
C2: C1 1.340, C3 1.448, H11 1.079
C3: C2 1.448, C4 1.350, H12 1.085
C4: C3 1.350, C5 1.466, H13 1.081
C5: C4 1.466, O6 1.211, C7 1.483
O6: C5 1.211
C7: C5 1.483, N8 1.158
N8: C7 1.158

C#CCCSCC=O

16
C#CCCSCC=O
C -2.952 1.929 0.773
C -2.072 1.412 0.133
C -1.013 0.743 -0.619
C -0.743 -0.653 -0.058
S 0.451 -1.601 -1.027
C 1.981 -0.710 -0.641
C 2.250 -0.897 0.823
O 2.064 -0.032 1.645
H -3.724 2.396 1.333
H -1.297 0.665 -1.668
H -0.106 1.346 -0.570
H -0.416 -0.590 0.978
H -1.653 -1.251 -0.085
H 1.912 0.345 -0.894
H 2.751 -1.190 -1.244
H 2.567 -1.911 1.118

Bonds of each atom but hydrogen, with their lengths:
C1: C2 1.205, H9 1.062
C2: C1 1.205, C3 1.461
C3: C2 1.461, C4 1.529, H10 1.090, H11 1.090
C4: C3 1.529, S5 1.806, H12 1.088, H13 1.089
S5: C4 1.806, C6 1.812
C6: S5 1.812, C7 1.500, H14 1.087, H15 1.089
C7: C6 1.500, O8 1.208, H16 1.103
O8: C7 1.208